## Computed acidities of NCS(=O)(=O)NCCc1ccccc1 (isolated molecules, 298.15 K, ±0.03 eV)

ion formed: atom, deprotonation enthalpy (eV)
NCS(=O)(=O)[N-]CCc1ccccc1: N, 14.839
N[CH-]S(=O)(=O)NCCc1ccccc1: C, 16.064